**Computed enthalpies of isomers (isolated molecules, 298.15 K)**

C12H16O (±1 kJ/mol):

isomer,enthalpy above the lowest of these (kJ/mol)
C#CC/C(=C/C=C)C(=O)C(C)(C)C,1
C#CC/C(=C\C=C)C(=O)C(C)(C)C,0

C11H16ClFN2O2SSi (±1.2 kJ/mol):

isomer,enthalpy above the lowest of these (kJ/mol)
C[Si](C)(CC(N)=O)c1sc2c(c1[C@@H](F)CCl)O[C@H]2N,0
C[Si](C)(CC(N)=O)c1sc2c(c1[C@@H](F)CCl)O[C@@H]2N,1

C14H18O2 (±1.1 kJ/mol):

isomer,enthalpy above the lowest of these (kJ/mol)
CO[C@@H]1C[C@H](Cc2ccccc2)CCC1=O,2
CO[C@@H]1C[C@@H](Cc2ccccc2)CCC1=O,0

C11H16O (±2 kJ/mol):

isomer,enthalpy above the lowest of these (kJ/mol)
C#C[C@@H]1C[C@@H]2CCCCO[C@@H]2C1,217
CCOc1cc(CC)ccc1C,32
Cc1cccc(C(C)(C)C)c1O,0
CC(C)c1ccccc1CCO,26
CCOC(C)(C)c1ccccc1,43

C12H13N3O (±1.1 kJ/mol):

isomer,enthalpy above the lowest of these (kJ/mol)
C/N=C(/Cc1ccc(C#N)cc1)NC(C)=O,0
C/N=C(\Cc1ccc(C#N)cc1)NC(C)=O,1

C10H17OP (±0.9 kJ/mol):

isomer,enthalpy above the lowest of these (kJ/mol)
C=CCC(=C)CO/C=C/P(C)C,0
C=CCC(=C)CO/C=C\P(C)C,6